Calculated reaction thermochemistry (gas phase, 298.15 K, ±0.5 kcal/mol)

reaction: type, ΔH (kcal/mol), Gibbs energy of reaction (kcal/mol), log10 K
OCCCCOO + C ⇌ CCCO + CCOO: exchange of groups with methane, 4.4, 0.7, -0.5
OOCCBr ⇌ C=COO + Br: loss of hydrogen bromide, 14.7, 4.4, -3.2
OOCCC(F)(F)F + CSC ⇌ OCCC(F)(F)F + CS(C)=O: oxidation of dimethyl sulfide by the hydroperoxide, -45.6, -44.8, 32.9
OOCCC1CC1 ⇌ O=CCC1CC1 + O: loss of water from the hydroperoxide, -58.5, -69.1, 50.6